## Effects of one substituent, calculated (gas phase, 298.15 K, ±2 kJ/mol)

### Bond dissociation enthalpy

substituent: molecule, product, bond dissociation enthalpy (kJ/mol)
H: C=C(C)CC(=O)OC(C)C, C=C(C)CC(=O)O[CH]C + [CH3], 375.1
allyl: C=CCCC(C)OC(=O)CC(=C)C, C=CCC[CH]OC(=O)CC(=C)C + [CH3], 376.6
cyclobutyl: C=C(C)CC(=O)OC(C)CC1CCC1, C=C(C)CC(=O)O[CH]CC1CCC1 + [CH3], 377.4
4-chlorophenyl: C=C(C)CC(=O)OC(C)Cc1ccc(Cl)cc1, C=C(C)CC(=O)O[CH]Cc1ccc(Cl)cc1 + [CH3], 378.0
phenyl: C=C(C)CC(=O)OC(C)Cc1ccccc1, C=C(C)CC(=O)O[CH]Cc1ccccc1 + [CH3], 381.0

amino: NCC(O)CF, N[CH]C(O)CF + [H], 387.0
acetamido: CC(=O)NCC(O)CF, CC(=O)N[CH]C(O)CF + [H], 396.5
methoxycarbonyl: COC(=O)CC(O)CF, COC(=O)[CH]C(O)CF + [H], 405.7
nitro: O=[N+]([O-])CC(O)CF, O=[N+]([O-])[CH]C(O)CF + [H], 415.3
aminomethyl: NCCC(O)CF, NC[CH]C(O)CF + [H], 423.3

### Proton affinity

substituent: molecule, product, proton affinity (kJ/mol)
nitro: O=CC(=O)[N+](=O)[O-], O=CC(=[OH+])[N+](=O)[O-], 629.8
trifluoromethyl: O=CC(=O)C(F)(F)F, O=CC(=[OH+])C(F)(F)F, 670.0
methylsulfonyl: CS(=O)(=O)C(=O)C=O, CS(=O)(=O)C(=[OH+])C=O, 703.7
acetyl: CC(=O)C(=O)C=O, CC(=O)C(=[OH+])C=O, 735.5
4-chlorophenyl: O=CC(=O)c1ccc(Cl)cc1, O=CC(=[OH+])c1ccc(Cl)cc1, 830.0